# Conformers, calculated (isolated molecules, atoms numbered as in the SMILES, hydrogens last, machine-learned potential, ±0.1 kcal/mol)

## NS(=O)(=O)/C(=N/O)c1nnon1

conformer: shape, energy above the lowest (kcal/mol)
1: H13-N1-S2-O3 -48°; N1-S2-C5-N6 113°; C5-N6-O7-H15 179°; S2-C5-C8-N9 33°, 0.00
2: H13-N1-S2-O3 12°; N1-S2-C5-N6 -114°; C5-N6-O7-H15 -179°; S2-C5-C8-N9 -23°, 0.68
3: H13-N1-S2-O3 4°; N1-S2-C5-N6 -109°; C5-N6-O7-H15 179°; S2-C5-C8-N9 131°, 1.16
4: H13-N1-S2-O3 -46°; N1-S2-C5-N6 0°; C5-N6-O7-H15 180°; S2-C5-C8-N9 179°, 1.80
5: H13-N1-S2-O3 -6°; N1-S2-C5-N6 0°; C5-N6-O7-H15 180°; S2-C5-C8-N9 0°, 2.74

## NS(=O)(=O)/C(=N\O)c1nnon1

1: H13-N1-S2-O3 178°; N1-S2-C5-N6 113°; C5-N6-O7-H15 2°; S2-C5-C8-N9 35°; hydrogen bond O7-H···O3 1.74 Å, 0.00
2: H13-N1-S2-O3 6°; N1-S2-C5-N6 -120°; C5-N6-O7-H15 1°; S2-C5-C8-N9 165°; hydrogen bond O7-H···O3 1.74 Å, 0.90
3: H13-N1-S2-O3 -123°; N1-S2-C5-N6 56°; C5-N6-O7-H15 179°; S2-C5-C8-N9 -56°, 2.10
4: H13-N1-S2-O3 -15°; N1-S2-C5-N6 -54°; C5-N6-O7-H15 -179°; S2-C5-C8-N9 -139°, 2.52
5: H13-N1-S2-O3 11°; N1-S2-C5-N6 -168°; C5-N6-O7-H15 -179°; S2-C5-C8-N9 48°, 3.06

## NS(=O)(=O)/C(=N/c1cn[nH]c1S(N)(=O)=O)[C@]12CCCC[C@H]1SCO2

1: H25-N1-S2-O3 -179°; N1-S2-C5-N6 -1°; C5-N6-C7-C8 -72°; N10-C11-S12-N13 94°; C11-S12-N13-H29 -136°; C5 on C16 equatorial; O24 on C16 axial; S22 on C21 equatorial, 0.00
2: H25-N1-S2-O3 -180°; N1-S2-C5-N6 -5°; C5-N6-C7-C8 -91°; N10-C11-S12-N13 -162°; C11-S12-N13-H29 -101°; C5 on C16 equatorial; O24 on C16 axial; S22 on C21 equatorial, 0.75
3: H25-N1-S2-O3 -56°; N1-S2-C5-N6 -34°; C5-N6-C7-C8 72°; N10-C11-S12-N13 48°; C11-S12-N13-H29 -143°; C5 on C16 equatorial; O24 on C16 axial; S22 on C21 equatorial, 1.64
4: H25-N1-S2-O3 -54°; N1-S2-C5-N6 -6°; C5-N6-C7-C8 -91°; N10-C11-S12-N13 -170°; C11-S12-N13-H29 -101°, 5.62
5: H25-N1-S2-O3 -116°; N1-S2-C5-N6 45°; C5-N6-C7-C8 -96°; N10-C11-S12-N13 -125°; C11-S12-N13-H29 -66°, 6.50

## NS(=O)(=O)/C(=N/c1cn[nH]c1S(N)(=O)=O)[C@]12CCCC[C@@H]1SCO2

1: H25-N1-S2-O3 26°; N1-S2-C5-N6 -98°; C5-N6-C7-C8 -29°; N10-C11-S12-N13 -138°; C11-S12-N13-H29 -65°; C5 on C16 axial; O24 on C16 equatorial; S22 on C21 equatorial; hydrogen bond N13-H···O4 2.06 Å, 0.00
2: H25-N1-S2-O3 23°; N1-S2-C5-N6 -96°; C5-N6-C7-C8 -35°; N10-C11-S12-N13 -138°; C11-S12-N13-H29 -64°; hydrogen bond N13-H···O3 2.12 Å, 4.24
3: H25-N1-S2-O3 0°; N1-S2-C5-N6 31°; C5-N6-C7-C8 -61°; N10-C11-S12-N13 -134°; C11-S12-N13-H29 -62°, 7.08
4: H25-N1-S2-O3 16°; N1-S2-C5-N6 -92°; C5-N6-C7-C8 -68°; N10-C11-S12-N13 10°; C11-S12-N13-H29 -125°; C5 on C16 axial; O24 on C16 equatorial; S22 on C21 equatorial, 9.85

## NS(=O)(=O)/C(=N\c1cn[nH]c1S(N)(=O)=O)[C@]12CCCC[C@H]1SCO2

1: H25-N1-S2-O3 -42°; N1-S2-C5-N6 5°; C5-N6-C7-C8 107°; N10-C11-S12-N13 138°; C11-S12-N13-H29 -67°; C5 on C16 equatorial; O24 on C16 axial; S22 on C21 equatorial; hydrogen bond N1-H···O14 2.01 Å, 0.00
2: H25-N1-S2-O3 -176°; N1-S2-C5-N6 -115°; C5-N6-C7-C8 -126°; N10-C11-S12-N13 70°; C11-S12-N13-H29 72°; hydrogen bond N1-H···O24 2.14 Å; hydrogen bond N1-H···O14 2.00 Å; hydrogen bond N13-H···O3 2.04 Å, 3.92
3: H25-N1-S2-O3 -170°; N1-S2-C5-N6 106°; C5-N6-C7-C8 128°; N10-C11-S12-N13 -81°; C11-S12-N13-H29 79°; hydrogen bond N1-H···O14 1.92 Å; hydrogen bond N13-H···O3 1.97 Å, 4.05
4: H25-N1-S2-O3 120°; N1-S2-C5-N6 -64°; C5-N6-C7-C8 83°; N10-C11-S12-N13 -139°; C11-S12-N13-H29 48°; C5 on C16 equatorial; O24 on C16 axial; S22 on C21 equatorial; hydrogen bond N13-H···O3 2.14 Å, 4.05
5: H25-N1-S2-O3 -173°; N1-S2-C5-N6 -110°; C5-N6-C7-C8 -99°; N10-C11-S12-N13 -112°; C11-S12-N13-H29 -132°; hydrogen bond N1-H···O24 2.17 Å; hydrogen bond N1-H···O14 2.07 Å, 6.83

## NS(=O)(=O)C(=O)N1CSCC[C@H]1NC(=O)N[C@@H]1CSCO1

1: H22-N1-S2-O3 50°; N1-S2-C5-O6 -4°; S2-C5-N7-C8 171°; C11-C12-N13-C14 -179°; C12-N13-C14-O15 -161°; hydrogen bond N16-H···O3 2.03 Å, 0.00
2: H22-N1-S2-O3 -179°; N1-S2-C5-O6 -18°; S2-C5-N7-C8 41°; C11-C12-N13-C14 -154°; C12-N13-C14-O15 33°; hydrogen bond N1-H···O21 2.25 Å; hydrogen bond N13-H···O6 2.06 Å, 0.28
3: H22-N1-S2-O3 58°; N1-S2-C5-O6 -68°; S2-C5-N7-C8 173°; C11-C12-N13-C14 -165°; C12-N13-C14-O15 7°; hydrogen bond N1-H···O15 2.02 Å; hydrogen bond N13-H···O21 2.26 Å, 1.69
4: H22-N1-S2-O3 -180°; N1-S2-C5-O6 1°; S2-C5-N7-C8 4°; C11-C12-N13-C14 -162°; C12-N13-C14-O15 178°; hydrogen bond N16-H···O6 2.06 Å, 2.11
5: H22-N1-S2-O3 -44°; N1-S2-C5-O6 17°; S2-C5-N7-C8 -178°; C11-C12-N13-C14 -93°; C12-N13-C14-O15 29°, 5.39